**Computed electron affinities of radicals (gas phase, 298.15 K, from a machine-learned potential, ±2 kJ/mol)**

radical: anion | electron affinity (kJ/mol)
CC(C)(C)CC=C[CH]C=O: CC(C)(C)CC=C[CH-]C=O | 180